Bond lengths and angles of NC(=O)[C@H]1CCOC1=O (computed, gas phase, atoms numbered as in the SMILES, hydrogens last):

bond	length (Å)
N1-C2	1.351
C2=O3	1.215
C2-C4	1.525
C4-C5	1.520
C5-C6	1.522
C6-O7	1.444
O7-C8	1.343
C8=O9	1.201
C8-C4	1.522

angle	value (degrees)
N1-C2-O3	124.4
N1-C2-C4	115.1
O3-C2-C4	120.4
C2-C4-C5	114.0
C2-C4-C8	115.6
C5-C4-C8	103.3
C4-C5-C6	101.9
C5-C6-O7	105.5
C6-O7-C8	110.4
O7-C8-O9	122.4
O7-C8-C4	109.7
O9-C8-C4	127.9